## Computed proton affinities of COC(=O)C1COC(c2ccccc2)C1 (isolated molecules, 298.15 K, ±3 kJ/mol)

ion formed: atom, proton affinity (kJ/mol)
COC(=[OH+])C1COC(c2ccccc2)C1: O, 877.4
COC(=O)C1C[OH+]C(c2ccccc2)C1: O, 877.1